Geometry (calculated, isolated molecules, Å, at the energy minimum):

36
C13H15N3O3S2
H 3.3215 2.9456 -1.1223
C -2.1675 -3.5656 1.0959
O 0.1289 -3.9566 0.5398
C -1.3202 3.3434 0.8292
O 2.1955 -0.7612 -2.0720
S 0.9461 -1.4267 -1.8163
N -0.6525 -1.8429 0.3398
H -1.0995 4.4009 0.8159
N 0.9484 2.4716 0.1454
H 1.9676 -3.5157 -1.4433
C -0.7916 -3.1605 0.6354
H 1.4896 -3.2020 -3.1445
H -2.8914 -2.7578 1.0226
C 1.1861 -3.1504 -2.1003
O -0.2357 -1.0031 -2.5115
H 3.2822 4.7545 -0.7373
H 2.6614 -0.7747 0.9937
H -3.8451 1.1459 1.3818
C 2.8167 3.7851 -0.6691
C -0.3742 2.3763 0.5204
H 0.2557 -3.6800 -1.9339
H 2.4401 1.0472 -0.3994
C -0.7215 1.0084 0.5393
C 1.4294 1.2001 -0.0671
C -2.5853 2.8772 1.1498
H 1.1484 4.5285 0.3818
C -2.8529 1.5024 1.1407
H -1.4363 -1.2134 0.4983
H -2.0966 -3.8947 2.1307
N -1.9523 0.5707 0.8440
C 1.6478 3.6705 -0.0428
C 0.4566 0.2662 0.1723
S 1.9820 -1.9264 0.9797
H -2.4985 -4.4113 0.4985
H -3.3765 3.5675 1.4007
C 0.5941 -1.2191 0.0040
SMILES: C=Cn1cc([C@@](S)(NC(C)=O)S(C)(=O)=O)c2ncccc21